Bonds broken and formed (computed, gas phase, 298.15 K, bond dissociation enthalpies in kcal/mol, from a machine-learned potential, ±0.6 kcal/mol)

CSc1cccc(CCOC(C)=O)c1 + C (methane) → COC(C)=O (methyl acetate) + CCc1cccc(SC)c1: ΔH 5.9 kcal/mol
  broken: O-C in CSc1cccc(CCOC(C)=O)c1 90.1, C-H in C (methane) 104.7
  formed: O-C in COC(C)=O (methyl acetate) 87.2, C-H in CCc1cccc(SC)c1 101.7

Cc1cccc(CCC(C)(C)C)c1 + CCl (chloromethane) → CC(C)(C)C (neopentane) + Cc1cccc(CCCl)c1: ΔH -3.1 kcal/mol
  broken: C-C in Cc1cccc(CCC(C)(C)C)c1 86.5, C-Cl in CCl (chloromethane) 83.6
  formed: C-C in CC(C)(C)C (neopentane) 87.6, C-Cl in Cc1cccc(CCCl)c1 85.6

Cc1cccc(CCC(N)=O)c1 + [H][H] (hydrogen) → N (ammonia) + Cc1cccc(CCC=O)c1: ΔH 6.9 kcal/mol
  broken: N-C in Cc1cccc(CCC(N)=O)c1 99.0, H-H in [H][H] (hydrogen) 104.1
  formed: N-H in N (ammonia) 107.2, C-H in Cc1cccc(CCC=O)c1 89.0

Cc1cccc(CCCN)c1 + [H][H] (hydrogen) → CN (methylamine) + CCc1cccc(C)c1: ΔH -7.3 kcal/mol
  broken: C-C in Cc1cccc(CCCN)c1 83.0, H-H in [H][H] (hydrogen) 104.1
  formed: C-H in CN (methylamine) 92.7, C-H in CCc1cccc(C)c1 101.7